Computed dissociation curves (gas phase, molecules kept rigid in the shapes that they have in contact, zero with the same shapes far apart, ±0.1 kcal/mol):

naphthalene (c1ccc2ccccc2c1) and hydrogen ([H][H]), C···H:

distance (Å)  energy (kcal/mol)
2.64          -0.5
2.84          -0.9
3.04          -1.0
3.24          -1.0
3.44          -0.9
3.74          -0.7
4.04          -0.5
4.54          -0.3
5.04          -0.2
6.04          -0.1
7.04          0.0
9.04          0.0

CC[SiH2]OC[SiH3] and chloroform (ClC(Cl)Cl), Si···Cl:

distance (Å)  energy (kcal/mol)
3.90          -4.3
4.10          -6.2
4.30          -6.6
4.50          -6.3
4.70          -5.7
5.00          -4.5
5.30          -3.4
5.80          -2.0
6.30          -1.2
7.30          -0.5
8.30          -0.2
10.30         -0.1

CCCCC=O and methyl formate (COC=O), C···O:

distance (Å)  energy (kcal/mol)
2.58          -2.8
2.78          -4.5
2.98          -4.9
3.18          -4.7
3.38          -4.2
3.68          -3.3
3.98          -2.6
4.48          -1.7
4.98          -1.1
5.98          -0.6
6.98          -0.3
8.98          -0.1